Computed effects of one substituent (gas phase, 298.15 K, machine-learned potential, ±0.6 kcal/mol)

Bond dissociation enthalpy:

substituent: molecule | product | bond dissociation enthalpy (kcal/mol)
vinyl: C#CCC(C)CC=C | C#CC[CH]C + [CH2]C=C | 75.1
phenyl: C#CCC(C)Cc1ccccc1 | C#CC[CH]C + [CH2]c1ccccc1 | 78.3
ethynyl: C#CCC(C)CC#C | C#C[CH2] + C#CC[CH]C | 79.1
dimethylamino: C#CCC(C)CN(C)C | C#CC[CH]C + [CH2]N(C)C | 81.4
methylthio: C#CCC(C)CSC | C#CC[CH]C + [CH2]SC | 82.0
amino: C#CCC(C)CN | C#CC[CH]C + [CH2]N | 82.3
formyl: C#CCC(C)CC=O | C#CC[CH]C + [CH2]C=O | 83.1
mercapto: C#CCC(C)CS | C#CC[CH]C + [CH2]S | 83.9
cyano: C#CCC(C)CC#N | C#CC[CH]C + [CH2]C#N | 83.9
acetamido: C#CCC(C)CNC(C)=O | C#CC[CH]C + [CH2]NC(C)=O | 84.3
acetyl: C#CCC(C)CC(C)=O | C#CC[CH]C + [CH2]C(C)=O | 84.7
methoxycarbonyl: C#CCC(C)CC(=O)OC | C#CC[CH]C + [CH2]C(=O)OC | 86.5
carboxy: C#CCC(C)CC(=O)O | C#CC[CH]C + [CH2]C(=O)O | 86.5
hydroxy: C#CCC(C)CO | C#CC[CH]C + [CH2]O | 86.7
cyclopropyl: C#CCC(C)CC1CC1 | C#CC[CH]C + [CH2]C1CC1 | 86.8
methoxy: C#CCC(C)COC | C#CC[CH]C + [CH2]OC | 87.0
tert-butyl: C#CCC(C)CC(C)(C)C | C#CC[CH]C + [CH2]C(C)(C)C | 87.0
carbamoyl: C#CCC(C)CC(N)=O | C#CC[CH]C + [CH2]C(N)=O | 87.4
methyl: C#CCC(C)CC | C#CC[CH]C + [CH2]C | 88.3
isopropyl: C#CCC(C)CC(C)C | C#CC[CH]C + [CH2]C(C)C | 88.6
ethyl: C#CCC(C)CCC | C#CC[CH]C + [CH2]CC | 88.7
aminomethyl: C#CCC(C)CCN | C#CC[CH]C + [CH2]CN | 88.9
chloro: C#CCC(C)CCl | C#CC[CH]C + [CH2]Cl | 89.0
hydroxymethyl: C#CCC(C)CCO | C#CC[CH]C + [CH2]CO | 89.5
H: C#CCC(C)C | C#CC[CH]C + [CH3] | 89.6
acetoxy: C#CCC(C)COC(C)=O | C#CC[CH]C + [CH2]OC(C)=O | 89.7
benzyl: C#CCC(C)CCc1ccccc1 | C#CC[CH]C + [CH2]Cc1ccccc1 | 89.8
bromo: C#CCC(C)CBr | C#CC[CH]C + [CH2]Br | 90.2
nitro: C#CCC(C)C[N+](=O)[O-] | C#CC[CH]C + [CH2][N+](=O)[O-] | 90.6
trifluoromethyl: C#CCC(C)CC(F)(F)F | C#CC[CH]C + [CH2]C(F)(F)F | 92.0
fluoro: C#CCC(C)CF | C#CC[CH]C + [CH2]F | 92.0
methylsulfonyl: C#CCC(C)CS(C)(=O)=O | C#CC[CH]C + [CH2]S(C)(=O)=O | 92.6

Condensation of the acid with methylamine with CN:

chloro: O=C(O)N(Cl)c1ccc(F)cc1 | CNC(=O)N(Cl)c1ccc(F)cc1 + O | -8.5
2-furyl: O=C(O)N(c1ccc(F)cc1)c1ccco1 | CNC(=O)N(c1ccc(F)cc1)c1ccco1 + O | -7.3
hydroxymethyl: O=C(O)N(CO)c1ccc(F)cc1 | CNC(=O)N(CO)c1ccc(F)cc1 + O | -6.8
2-thienyl: O=C(O)N(c1ccc(F)cc1)c1cccs1 | CNC(=O)N(c1ccc(F)cc1)c1cccs1 + O | -6.3
benzyl: O=C(O)N(Cc1ccccc1)c1ccc(F)cc1 | CNC(=O)N(Cc1ccccc1)c1ccc(F)cc1 + O | -6.3
ethyl: CCN(C(=O)O)c1ccc(F)cc1 | CCN(C(=O)NC)c1ccc(F)cc1 + O | -5.6
oxiranyl: O=C(O)N(c1ccc(F)cc1)C1CO1 | CNC(=O)N(c1ccc(F)cc1)C1CO1 + O | -5.5
tert-butyl: CC(C)(C)N(C(=O)O)c1ccc(F)cc1 | CNC(=O)N(c1ccc(F)cc1)C(C)(C)C + O | -5.3
H: O=C(O)Nc1ccc(F)cc1 | CNC(=O)Nc1ccc(F)cc1 + O | -3.3

Hydrogenation of the C=C bond with [H][H]:

substituent: molecule | product | reaction enthalpy (kcal/mol)
nitro: O=[N+]([O-])C1=CCCS1(=O)=O | O=[N+]([O-])C1CCCS1(=O)=O | -33.8
acetoxy: CC(=O)OC1=CCCS1(=O)=O | CC(=O)OC1CCCS1(=O)=O | -33.3
methylsulfonyl: CS(=O)(=O)C1=CCCS1(=O)=O | CS(=O)(=O)C1CCCS1(=O)=O | -33.2
fluoro: O=S1(=O)CCC=C1F | O=S1(=O)CCCC1F | -33.2
trifluoromethoxy: O=S1(=O)CCC=C1OC(F)(F)F | O=S1(=O)CCCC1OC(F)(F)F | -32.4
trifluoromethyl: O=S1(=O)CCC=C1C(F)(F)F | O=S1(=O)CCCC1C(F)(F)F | -31.6
difluoromethyl: O=S1(=O)CCC=C1C(F)F | O=S1(=O)CCCC1C(F)F | -31.5
hydroxymethyl: O=S1(=O)CCC=C1CO | O=S1(=O)CCCC1CO | -30.7
bromo: O=S1(=O)CCC=C1Br | O=S1(=O)CCCC1Br | -30.6
hydroxy: O=S1(=O)CCC=C1O | O=S1(=O)CCCC1O | -30.2
methylsulfinyl: CS(=O)C1=CCCS1(=O)=O | CS(=O)C1CCCS1(=O)=O | -30.0
H: O=S1(=O)C=CCC1 | O=S1(=O)CCCC1 | -30.0
methoxy: COC1=CCCS1(=O)=O | COC1CCCS1(=O)=O | -29.7
carboxy: O=C(O)C1=CCCS1(=O)=O | O=C(O)C1CCCS1(=O)=O | -29.6
2-oxopropyl: CC(=O)CC1=CCCS1(=O)=O | CC(=O)CC1CCCS1(=O)=O | -29.3
carboxymethyl: O=C(O)CC1=CCCS1(=O)=O | O=C(O)CC1CCCS1(=O)=O | -29.1
chloromethyl: O=S1(=O)CCC=C1CCl | O=S1(=O)CCCC1CCl | -29.0
formyl: O=CC1=CCCS1(=O)=O | O=CC1CCCS1(=O)=O | -28.9
methoxymethyl: COCC1=CCCS1(=O)=O | COCC1CCCS1(=O)=O | -28.7
propargyl: C#CCC1=CCCS1(=O)=O | C#CCC1CCCS1(=O)=O | -28.1
acetyl: CC(=O)C1=CCCS1(=O)=O | CC(=O)C1CCCS1(=O)=O | -28.0
acetamido: CC(=O)NC1=CCCS1(=O)=O | CC(=O)NC1CCCS1(=O)=O | -27.7
ethyl: CCC1=CCCS1(=O)=O | CCC1CCCS1(=O)=O | -27.6
cyclopropyl: O=S1(=O)CCC=C1C1CC1 | O=S1(=O)CCCC1C1CC1 | -27.6
carbamoyl: NC(=O)C1=CCCS1(=O)=O | NC(=O)C1CCCS1(=O)=O | -27.5
benzyl: O=S1(=O)CCC=C1Cc1ccccc1 | O=S1(=O)CCCC1Cc1ccccc1 | -27.4
mercapto: O=S1(=O)CCC=C1S | O=S1(=O)CCCC1S | -27.3
methyl: CC1=CCCS1(=O)=O | CC1CCCS1(=O)=O | -27.3
amino: NC1=CCCS1(=O)=O | NC1CCCS1(=O)=O | -27.3
silyl: O=S1(=O)CCC=C1[SiH3] | O=S1(=O)CCCC1[SiH3] | -27.0
dihydroxyboryl: O=S1(=O)CCC=C1B(O)O | O=S1(=O)CCCC1B(O)O | -26.6
ethynyl: C#CC1=CCCS1(=O)=O | C#CC1CCCS1(=O)=O | -26.2
4-chlorophenyl: O=S1(=O)CCC=C1c1ccc(Cl)cc1 | O=S1(=O)CCCC1c1ccc(Cl)cc1 | -26.0
dimethylphosphino: CP(C)C1=CCCS1(=O)=O | CP(C)C1CCCS1(=O)=O | -25.9
4-pyridyl: O=S1(=O)CCC=C1c1ccncc1 | O=S1(=O)CCCC1c1ccncc1 | -25.8
4-methylphenyl: Cc1ccc(C2=CCCS2(=O)=O)cc1 | Cc1ccc(C2CCCS2(=O)=O)cc1 | -25.8
propynyl: CC#CC1=CCCS1(=O)=O | CC#CC1CCCS1(=O)=O | -25.6
2-thienyl: O=S1(=O)CCC=C1c1cccs1 | O=S1(=O)CCCC1c1cccs1 | -24.9
2-furyl: O=S1(=O)CCC=C1c1ccco1 | O=S1(=O)CCCC1c1ccco1 | -24.5
dimethylamino: CN(C)C1=CCCS1(=O)=O | CN(C)C1CCCS1(=O)=O | -24.4